Bond dissociation enthalpies (computed, gas phase, 298.15 K, ±0.5 kcal/mol)

C[SiH2]c1ccc(N)cc1:

bond: radicals formed | bond dissociation enthalpy (kcal/mol)
C-Si: methyl radical, [CH3] + Nc1ccc([SiH2])cc1 | 88.0
C-Si: C[SiH2] + Nc1cc[c]cc1 | 101.5
C-N: C[SiH2]c1cc[c]cc1 + amino radical, [NH2] | 104.6
C-H: [CH2][SiH2]c1ccc(N)cc1 + hydrogen atom, [H] | 101.3
Si-H: C[SiH]c1ccc(N)cc1 + hydrogen atom, [H] | 91.4
C-H: C[SiH2]c1[c]cc(N)cc1 + hydrogen atom, [H] | 110.8
C-H: C[SiH2]c1c[c]c(N)cc1 + hydrogen atom, [H] | 112.9
N-H: C[SiH2]c1ccc([NH])cc1 + hydrogen atom, [H] | 91.5

BrCC#CCc1ccccc1:

C-Br: bromine atom, [Br] + [CH2]C#CCc1ccccc1 | 56.6
C-C: [CH2]Br + [C]#CCc1ccccc1 | 121.7
C-C: [C]#CCBr + benzyl radical, [CH2]c1ccccc1 | 112.6
C-C: [CH2]C#CCBr + phenyl radical, [c]1ccccc1 | 90.0
C-H: Br[CH]C#CCc1ccccc1 + hydrogen atom, [H] | 88.0
C-H: BrCC#C[CH]c1ccccc1 + hydrogen atom, [H] | 78.2
C-H: BrCC#CCc1[c]cccc1 + hydrogen atom, [H] | 112.8
C-H: BrCC#CCc1c[c]ccc1 + hydrogen atom, [H] | 112.7
C-H: BrCC#CCc1cc[c]cc1 + hydrogen atom, [H] | 113.0

CC(=O)NCC(C)CNC(C)=O:

C-C: methyl radical, [CH3] + CC(=O)NCC(C)CN[C]=O | 88.5
C-N: acetyl radical, C[C]=O + CC(=O)NCC(C)C[NH] | 100.9
C-N: CC([NH])=O + [CH2]C(C)CNC(C)=O | 101.1
C-C: [CH2]NC(C)=O + C[CH]CNC(C)=O | 88.0
C-C: CC(=O)NC[CH]CNC(C)=O + methyl radical, [CH3] | 91.4
C-H: [CH2]C(=O)NCC(C)CNC(C)=O + hydrogen atom, [H] | 98.6
N-H: CC(=O)[N]CC(C)CNC(C)=O + hydrogen atom, [H] | 108.3
C-H: CC(=O)N[CH]C(C)CNC(C)=O + hydrogen atom, [H] | 94.7
C-H: C[C](CNC(C)=O)CNC(C)=O + hydrogen atom, [H] | 98.7
C-H: [CH2]C(CNC(C)=O)CNC(C)=O + hydrogen atom, [H] | 101.6

CCC(CC(C(=O)OC)c1nn[nH]c1OC)c1nnncc1O:

C-C: methyl radical, [CH3] + [CH2]C(CC(C(=O)OC)c1nn[nH]c1OC)c1nnncc1O | 90.9
C-C: ethyl radical, [CH2]C + COC(=O)C(C[CH]c1nnncc1O)c1nn[nH]c1OC | 82.5
C-C: CC[CH]c1nnncc1O + [CH2]C(C(=O)OC)c1nn[nH]c1OC | 88.4
C-C: [CH2]C(CC)c1nnncc1O + COC(=O)[CH]c1nn[nH]c1OC | 84.7
C-C: CCC(C[CH]c1nn[nH]c1OC)c1nnncc1O + CO[C]=O | 82.3
C-O: CCC(CC([C]=O)c1nn[nH]c1OC)c1nnncc1O + methoxy radical, C[O] | 101.3
C-O: CCC(CC(C([O])=O)c1nn[nH]c1OC)c1nnncc1O + methyl radical, [CH3] | 88.8
C-C: CCC(C[CH]C(=O)OC)c1nnncc1O + COc1[c]nn[nH]1 | 107.4
C-O: CCC(CC(C(=O)OC)c1[c][nH]nn1)c1nnncc1O + methoxy radical, C[O] | 108.1
C-O: CCC(CC(C(=O)OC)c1nn[nH]c1[O])c1nnncc1O + methyl radical, [CH3] | 55.9
C-C: CC[CH]CC(C(=O)OC)c1nn[nH]c1OC + Oc1[c]nnnc1 | 106.7
C-O: CCC(CC(C(=O)OC)c1nn[nH]c1OC)c1[c]cnnn1 + hydroxyl radical, [OH] | 115.1
C-H: [CH2]CC(CC(C(=O)OC)c1nn[nH]c1OC)c1nnncc1O + hydrogen atom, [H] | 101.9
C-H: C[CH]C(CC(C(=O)OC)c1nn[nH]c1OC)c1nnncc1O + hydrogen atom, [H] | 98.9
C-H: CC[C](CC(C(=O)OC)c1nn[nH]c1OC)c1nnncc1O + hydrogen atom, [H] | 89.4
C-H: CCC([CH]C(C(=O)OC)c1nn[nH]c1OC)c1nnncc1O + hydrogen atom, [H] | 100.1
C-H: CCC(C[C](C(=O)OC)c1nn[nH]c1OC)c1nnncc1O + hydrogen atom, [H] | 85.4
C-H: [CH2]OC(=O)C(CC(CC)c1nnncc1O)c1nn[nH]c1OC + hydrogen atom, [H] | 103.3
N-H: CCC(CC(C(=O)OC)C1=C(OC)[N]N=N1)c1nnncc1O + hydrogen atom, [H] | 94.8
C-H: [CH2]Oc1[nH]nnc1C(CC(CC)c1nnncc1O)C(=O)OC + hydrogen atom, [H] | 99.0
C-H: CCC(CC(C(=O)OC)c1nn[nH]c1OC)c1nnn[c]c1O + hydrogen atom, [H] | 107.9
O-H: CCC(CC(C(=O)OC)c1nn[nH]c1OC)c1nnncc1[O] + hydrogen atom, [H] | 96.9